Electron affinities of radicals (computed, gas phase, 298.15 K, from a machine-learned potential, ±0.02 eV):

radical,anion,electron affinity (eV)
COC(=O)[C]1CC(Br)OC1=O,COC(=O)[C-]1CC(Br)OC1=O,3.018
COC(=O)[C]1CC(C#N)C(=O)O1,COC(=O)[C-]1CC(C#N)C(=O)O1,2.254
COC(=O)C1C[C](C#N)C(=O)O1,COC(=O)C1C[C-](C#N)C(=O)O1,2.992